Reaction enthalpies from bond strengths, calculated (isolated molecules, 298.15 K, bond dissociation enthalpies in kJ/mol, ±2 kJ/mol)

CC(=O)ON1CCC(C(C)=O)C1 + hydrogen fluoride, F -> CC(=O)C1CCN(F)C1 + acetic acid, CC(=O)O
Broken: N-O in CC(=O)ON1CCC(C(C)=O)C1 217.3, F-H in hydrogen fluoride, F 570.3
Formed: N-F in CC(=O)C1CCN(F)C1 294.1, O-H in acetic acid, CC(=O)O 457.3
ΔH = 787.6 - 751.4 = 36.2 kJ/mol